Calculated positions (Å), molecules relaxed and distorted. Atoms in the order of the SMILES, hydrogens last

CC(=O)/C=C(/O)[SiH3]

6.1 kcal/mol higher:
| atom | x (Å) | y (Å) | z (Å) |
| --- | --- | --- | --- |
| C1 | -1.017 | -1.825 | -1.534 |
| C2 | -0.482 | -0.814 | -0.500 |
| O3 | -0.825 | -0.923 | 0.672 |
| C4 | 0.344 | 0.203 | -0.913 |
| C5 | 0.751 | 1.064 | 0.041 |
| O6 | 1.604 | 2.075 | -0.178 |
| Si7 | 0.216 | 0.809 | 1.877 |
| H8 | -1.561 | -1.274 | -2.334 |
| H9 | -1.653 | -2.522 | -1.051 |
| H10 | -0.139 | -2.315 | -1.994 |
| H11 | 0.667 | 0.367 | -1.951 |
| H12 | 1.739 | 2.558 | 0.641 |
| H13 | -1.247 | 1.111 | 2.158 |
| H14 | 0.768 | -0.392 | 2.570 |
| H15 | 0.923 | 1.954 | 2.483 |

Relaxed:
| atom | x (Å) | y (Å) | z (Å) |
| --- | --- | --- | --- |
| C1 | -1.019 | -1.812 | -1.519 |
| C2 | -0.520 | -0.838 | -0.497 |
| O3 | -0.853 | -0.937 | 0.687 |
| C4 | 0.366 | 0.234 | -0.914 |
| C5 | 0.766 | 1.057 | 0.076 |
| O6 | 1.590 | 2.088 | -0.187 |
| Si7 | 0.187 | 0.788 | 1.866 |
| H8 | -1.551 | -1.277 | -2.307 |
| H9 | -1.676 | -2.539 | -1.054 |
| H10 | -0.173 | -2.318 | -1.985 |
| H11 | 0.672 | 0.345 | -1.945 |
| H12 | 1.758 | 2.552 | 0.642 |
| H13 | -1.226 | 1.089 | 2.133 |
| H14 | 0.744 | -0.387 | 2.547 |
| H15 | 0.936 | 1.955 | 2.457 |

CCCC(=O)/C=C(/O)CC(=O)O

21.2 kcal/mol higher:
| atom | x (Å) | y (Å) | z (Å) |
| --- | --- | --- | --- |
| C1 | 1.456 | -1.148 | -3.170 |
| C2 | 0.734 | 0.140 | -3.105 |
| C3 | 0.985 | 0.831 | -1.745 |
| C4 | 0.260 | 0.272 | -0.667 |
| O5 | -0.600 | -0.622 | -0.812 |
| C6 | 0.641 | 0.826 | 0.677 |
| C7 | -0.007 | 0.597 | 1.846 |
| O8 | 0.496 | 1.166 | 2.964 |
| C9 | -1.118 | -0.443 | 1.990 |
| C10 | -2.002 | -0.159 | 3.175 |
| O11 | -1.720 | 0.410 | 4.165 |
| O12 | -3.164 | -0.893 | 3.028 |
| H13 | 1.069 | -1.884 | -2.412 |
| H14 | 2.498 | -1.101 | -3.048 |
| H15 | 1.288 | -1.678 | -4.143 |
| H16 | 1.105 | 0.821 | -3.903 |
| H17 | -0.305 | 0.007 | -3.237 |
| H18 | 0.695 | 1.941 | -1.871 |
| H19 | 2.062 | 0.973 | -1.543 |
| H20 | 1.392 | 1.595 | 0.740 |
| H21 | -0.219 | 0.972 | 3.732 |
| H22 | -0.654 | -1.480 | 2.222 |
| H23 | -1.648 | -0.507 | 1.102 |
| H24 | -3.669 | -0.697 | 3.846 |

Relaxed:
| atom | x (Å) | y (Å) | z (Å) |
| --- | --- | --- | --- |
| C1 | 1.470 | -1.181 | -3.165 |
| C2 | 0.763 | 0.166 | -3.102 |
| C3 | 1.002 | 0.889 | -1.787 |
| C4 | 0.281 | 0.271 | -0.603 |
| O5 | -0.545 | -0.619 | -0.763 |
| C6 | 0.635 | 0.843 | 0.696 |
| C7 | 0.038 | 0.557 | 1.871 |
| O8 | 0.498 | 1.150 | 2.983 |
| C9 | -1.083 | -0.438 | 2.015 |
| C10 | -1.988 | -0.226 | 3.194 |
| O11 | -1.731 | 0.414 | 4.191 |
| O12 | -3.148 | -0.871 | 3.048 |
| H13 | 1.116 | -1.838 | -2.372 |
| H14 | 2.548 | -1.058 | -3.053 |
| H15 | 1.287 | -1.675 | -4.118 |
| H16 | 1.111 | 0.802 | -3.918 |
| H17 | -0.308 | 0.025 | -3.237 |
| H18 | 0.667 | 1.929 | -1.844 |
| H19 | 2.069 | 0.936 | -1.552 |
| H20 | 1.435 | 1.571 | 0.723 |
| H21 | -0.143 | 1.005 | 3.701 |
| H22 | -0.657 | -1.439 | 2.131 |
| H23 | -1.664 | -0.488 | 1.099 |
| H24 | -3.655 | -0.723 | 3.857 |